**Computed geometry (gas phase, Å, at the energy minimum)**

29
C12H14O2S
C -0.738 0.135 -2.719
H -0.193 -0.155 0.625
H 0.730 -0.244 -4.235
H 3.535 -0.583 1.760
C 0.527 -0.220 -3.174
O -2.415 1.159 0.557
H 1.301 1.443 1.129
H -0.736 1.252 2.457
C 0.030 -0.162 -0.433
S -2.571 0.576 -0.745
H 2.701 1.668 2.165
H -4.359 -0.773 -0.156
C 2.411 -0.804 0.036
H 2.515 -0.802 -2.631
H -1.532 0.408 -3.400
C 1.156 0.506 3.042
C 2.680 -0.210 1.207
O -3.266 1.282 -1.781
C 1.309 -0.489 -0.886
C 1.951 0.940 1.842
C 1.532 -0.534 -2.268
H 1.704 -0.028 3.812
C -3.362 -0.990 -0.535
H -0.662 0.396 4.092
C -0.968 0.151 -1.349
H -2.799 -1.578 0.184
C -0.148 0.732 3.203
H -3.419 -1.489 -1.498
H 3.087 -1.584 -0.299

Structure: C=CC/C=C\c1cccc(S(C)(=O)=O)c1

23
C11H11Br
C -1.769 0.979 -0.349
H -3.477 2.645 -1.424
C -1.239 -0.648 1.426
H 2.942 -0.511 -0.930
H 4.656 -1.960 -0.080
H -2.249 -0.522 1.794
C -0.363 -1.512 2.077
C 0.484 -0.120 -0.159
C -0.824 0.067 0.303
C 3.688 -1.932 0.397
Br -2.700 2.406 -3.777
H 0.820 0.403 -1.045
H 3.543 -2.577 1.251
H -2.222 3.842 -1.830
H -0.696 -2.057 2.949
H -2.803 0.883 -0.034
C 2.727 -1.128 -0.066
H 1.598 -2.354 2.129
C -2.495 2.793 -1.861
H -0.451 2.054 -1.601
C 0.930 -1.679 1.613
C 1.371 -0.982 0.480
C -1.470 1.910 -1.263

Structure: C=Cc1cccc(/C=C/CBr)c1

23
C11H11Br
H 0.027 -0.095 1.197
H -1.477 3.477 1.092
H 1.680 -2.265 -2.099
C 0.853 -2.580 0.415
C -2.201 1.417 1.155
C 0.351 -2.755 1.641
C -0.180 2.304 -0.044
C -1.251 2.477 0.745
H 1.687 -0.196 -3.450
C 0.324 1.036 -0.593
C 0.350 -0.132 0.166
Br -1.904 0.879 3.026
H -2.104 0.507 0.574
C 1.305 -0.178 -2.439
C 1.302 -1.342 -1.678
C 0.826 1.006 -1.901
H 0.832 1.914 -2.489
H -0.141 -1.961 2.187
H 0.371 3.192 -0.335
H 1.325 -3.422 -0.079
H 0.423 -3.715 2.130
C 0.828 -1.335 -0.365
H -3.227 1.767 1.145

Structure: C=Cc1cccc(/C=C\CBr)c1

35
C15H20
H 0.049 0.727 -2.977
C -3.220 -1.857 1.720
H 0.584 -1.704 1.161
H 1.198 -0.305 -0.317
H 0.451 4.010 -1.283
H 2.664 2.191 -3.684
H 1.024 -2.876 3.100
C 2.456 2.182 -0.963
H 2.125 1.830 0.015
H -1.326 -3.885 4.789
H -1.599 -0.120 -1.518
H -3.388 -0.742 -0.109
H -0.237 2.571 -0.524
H 1.700 0.175 -2.722
C -1.337 -1.121 0.386
C -2.712 -1.202 0.601
H 3.288 1.555 -1.289
C 0.145 2.978 -1.460
C -2.364 -2.446 2.635
H -4.288 -1.905 1.875
H -0.673 2.988 -2.183
C 0.428 -0.050 -1.037
H 2.830 3.199 -0.840
C -0.487 -1.731 1.316
C -0.978 -2.393 2.438
H -2.771 -2.951 3.499
C 1.809 2.749 -3.298
C -0.019 -3.012 3.363
H 0.478 -4.120 5.078
H 1.021 2.727 -4.052
C 1.319 2.155 -1.981
C -0.310 -3.708 4.466
H 2.116 3.787 -3.162
C -0.840 -0.402 -0.794
C 0.866 0.705 -2.251

Structure: C=Cc1cccc(/C=C/CC(C)(C)C)c1

28
C13H14O
H -0.981 -0.731 -3.785
H -1.806 0.917 0.787
H 1.633 -1.974 -0.247
H -5.110 2.687 0.251
C -0.282 -0.692 -1.765
H 1.940 -1.103 2.689
C -1.639 0.550 -0.217
C -2.293 0.399 -2.519
H -3.716 1.854 1.120
H 4.050 0.470 2.759
C -3.749 1.681 -0.995
C 2.308 -1.647 1.819
H 4.963 0.536 1.235
C 1.405 -1.405 0.646
C -0.512 -0.231 -0.461
H 2.362 -2.710 2.047
C -1.168 -0.378 -2.781
C 3.713 -1.183 1.464
H 0.596 -1.282 -1.987
H 3.212 0.888 1.271
O 4.525 -1.951 0.998
C -2.547 0.871 -1.232
C -4.210 2.094 0.189
H -2.979 0.645 -3.319
C 4.012 0.275 1.686
C 0.391 -0.532 0.657
H -4.304 1.947 -1.887
H 0.184 0.004 1.578

Structure: C=Cc1cccc(/C=C/CC(C)=O)c1

28
C13H14O
H -0.416 1.737 -3.823
H 0.151 -1.078 3.190
H -2.500 2.201 1.650
C 0.936 0.272 -3.200
H 3.485 -2.668 1.442
C 1.564 -2.036 0.756
H -0.656 1.072 2.847
H -2.124 2.771 -2.576
C -0.526 0.452 1.967
C -2.430 2.584 -0.459
C -0.278 0.829 -0.508
C -0.704 1.425 -1.700
H 0.587 0.181 -0.523
C 2.455 -2.682 1.782
H 2.369 -2.164 2.737
C -2.002 1.983 0.714
C -1.788 2.302 -1.661
H 2.133 -3.712 1.942
C -0.930 1.079 0.699
H 1.345 -0.348 -2.414
C -0.081 -0.796 2.170
C 0.099 -1.868 1.131
H -0.461 -1.641 0.227
C -0.044 1.156 -2.985
H 1.348 0.152 -4.191
H -3.263 3.273 -0.440
H -0.257 -2.816 1.542
O 1.989 -1.661 -0.315

Structure: C=Cc1cccc(/C=C\CC(C)=O)c1